# Calculated bond dissociation enthalpy by substituent (gas phase, 298.15 K, machine-learned potential, ±0.5 kcal/mol)

substituent: molecule | product | bond dissociation enthalpy (kcal/mol)
methoxy: C=CC(OC)OC(=O)CC(C)=O | C=CC(OC)O[C]=O + [CH2]C(C)=O | 85.4
cyclobutyl: C=CC(OC(=O)CC(C)=O)C1CCC1 | C=CC(O[C]=O)C1CCC1 + [CH2]C(C)=O | 85.9
H: C=CCOC(=O)CC(C)=O | C=CCO[C]=O + [CH2]C(C)=O | 86.0
allyl: C=CCC(C=C)OC(=O)CC(C)=O | C=CCC(C=C)O[C]=O + [CH2]C(C)=O | 86.0
dimethylphosphino: C=CC(OC(=O)CC(C)=O)P(C)C | C=CC(O[C]=O)P(C)C + [CH2]C(C)=O | 86.2
4-chlorophenyl: C=CC(OC(=O)CC(C)=O)c1ccc(Cl)cc1 | C=CC(O[C]=O)c1ccc(Cl)cc1 + [CH2]C(C)=O | 87.1
cyanomethyl: C=CC(CC#N)OC(=O)CC(C)=O | C=CC(CC#N)O[C]=O + [CH2]C(C)=O | 87.7

tert-butyl: CC(C)(C)C(C(N)=O)c1ccccc1 | CC(C)(C)C(C(N)=O)c1c[c]ccc1 + [H] | 112.5
2-furyl: NC(=O)C(c1ccccc1)c1ccco1 | NC(=O)C(c1c[c]ccc1)c1ccco1 + [H] | 112.6
4-methoxyphenyl: COc1ccc(C(C(N)=O)c2ccccc2)cc1 | COc1ccc(C(C(N)=O)c2c[c]ccc2)cc1 + [H] | 112.6
H: NC(=O)Cc1ccccc1 | NC(=O)Cc1c[c]ccc1 + [H] | 112.7
trifluoromethoxy: NC(=O)C(OC(F)(F)F)c1ccccc1 | NC(=O)C(OC(F)(F)F)c1c[c]ccc1 + [H] | 112.8
methylthio: CSC(C(N)=O)c1ccccc1 | CSC(C(N)=O)c1c[c]ccc1 + [H] | 112.8
mercapto: NC(=O)C(S)c1ccccc1 | NC(=O)C(S)c1c[c]ccc1 + [H] | 112.9

amino: CC(C)C(O)C(=O)OCN | CC(C)C([O])C(=O)OCN + [H] | 109.0
methoxycarbonyl: COC(=O)COC(=O)C(O)C(C)C | COC(=O)COC(=O)C([O])C(C)C + [H] | 109.4
hydroxymethyl: CC(C)C(O)C(=O)OCCO | CC(C)C([O])C(=O)OCCO + [H] | 109.4
nitro: CC(C)C(O)C(=O)OC[N+](=O)[O-] | CC(C)C([O])C(=O)OC[N+](=O)[O-] + [H] | 109.4
acetyl: CC(=O)COC(=O)C(O)C(C)C | CC(=O)COC(=O)C([O])C(C)C + [H] | 109.7
methylthio: CSCOC(=O)C(O)C(C)C | CSCOC(=O)C([O])C(C)C + [H] | 109.8
methyl: CCOC(=O)C(O)C(C)C | CCOC(=O)C([O])C(C)C + [H] | 110.0
cyano: CC(C)C(O)C(=O)OCC#N | CC(C)C([O])C(=O)OCC#N + [H] | 110.1
bromo: CC(C)C(O)C(=O)OCBr | CC(C)C([O])C(=O)OCBr + [H] | 110.1
fluoro: CC(C)C(O)C(=O)OCF | CC(C)C([O])C(=O)OCF + [H] | 110.1
vinyl: C=CCOC(=O)C(O)C(C)C | C=CCOC(=O)C([O])C(C)C + [H] | 110.2
acetoxy: CC(=O)OCOC(=O)C(O)C(C)C | CC(=O)OCOC(=O)C([O])C(C)C + [H] | 110.2
hydroxy: CC(C)C(O)C(=O)OCO | CC(C)C([O])C(=O)OCO + [H] | 110.2
aminomethyl: CC(C)C(O)C(=O)OCCN | CC(C)C([O])C(=O)OCCN + [H] | 110.3
dimethylamino: CC(C)C(O)C(=O)OCN(C)C | CC(C)C([O])C(=O)OCN(C)C + [H] | 110.3
isopropyl: CC(C)COC(=O)C(O)C(C)C | CC(C)COC(=O)C([O])C(C)C + [H] | 110.3
H: COC(=O)C(O)C(C)C | COC(=O)C([O])C(C)C + [H] | 110.4
ethyl: CCCOC(=O)C(O)C(C)C | CCCOC(=O)C([O])C(C)C + [H] | 110.4
benzyl: CC(C)C(O)C(=O)OCCc1ccccc1 | CC(C)C([O])C(=O)OCCc1ccccc1 + [H] | 111.0
cyclopropyl: CC(C)C(O)C(=O)OCC1CC1 | CC(C)C([O])C(=O)OCC1CC1 + [H] | 111.0